**Calculated geometry (isolated molecules, Å, at the energy minimum)**

47
C14H25ClN2O4S
H -1.3651 2.3103 1.2093
H -0.7850 -0.0957 1.6766
C -1.8129 -2.2805 -0.0642
C 2.4031 -0.8025 0.8954
C -0.5697 -3.2809 -1.8443
S -0.9916 3.5656 -0.6691
H -3.6967 -3.2184 -0.6755
O -1.7117 2.7925 -1.6294
H 2.6999 1.2136 1.0672
H 2.7873 -0.6444 -0.1092
N 2.4857 0.4413 1.6848
H -2.5364 -3.6231 -2.7162
H 1.7858 2.4590 3.2345
H -0.8560 0.6719 -0.5695
O 1.1081 1.2599 -0.7677
C -0.4568 2.4303 0.6109
H -1.8989 -5.0223 -1.8835
H 0.3649 4.0131 1.8234
C 0.9591 0.8258 -2.1210
O 0.5860 -1.6981 -0.4565
H 0.8567 -0.2554 -2.1664
H 2.9832 -1.5874 1.3767
C -0.0486 1.0693 0.0456
H 0.8076 4.8484 -0.8650
C 0.9132 -1.1917 0.8194
C 0.1866 0.1002 1.2220
H 1.5509 3.1401 0.8571
H 0.2320 -3.9656 -2.1118
C 0.9277 2.1124 2.6591
H -2.6022 -4.2623 0.2115
H -1.9367 -2.0651 0.9966
H 0.0944 1.3026 -2.5864
C -0.3999 -2.7157 -0.4407
O -1.5851 4.6886 -0.0181
Cl 1.0388 -0.3339 3.7670
C 0.6543 3.0245 1.4679
H 0.0633 2.1229 3.3225
C -2.6476 -3.4699 -0.5366
C -1.9655 -3.9368 -1.8444
H 0.6965 -1.9545 1.5700
H 1.8676 1.1291 -2.6369
N 0.3453 4.1397 -1.4163
H -0.0776 -3.5061 0.2504
H -2.0657 -1.3823 -0.6342
C 1.1762 0.6757 2.2415
H -0.5357 -2.4433 -2.5425
H 0.9711 3.3989 -1.7043
SMILES: CO[C@H]1[C@H]2[C@@H](OC3CCCC3)CN[C@@]2(Cl)CC[C@H]1S(N)(=O)=O